**Bond strengths (calculated, isolated molecules, 298.15 K, some bonds left out, machine-learned potential, ±2 kJ/mol)**

CSCC(=O)CC(O)[SiH3]

bond: radicals formed; bond dissociation enthalpy (kJ/mol)
O-H: CSCC(=O)CC([O])[SiH3] + [H]; 414.6
C-H: [CH2]SCC(=O)CC(O)[SiH3] + [H]; 396.4
Si-H: CSCC(=O)CC(O)[SiH2] + [H]; 387.4
C-H: CSCC(=O)[CH]C(O)[SiH3] + [H]; 385.2
C-O: CSCC(=O)C[CH][SiH3] + [OH]; 376.2
C-H: CSCC(=O)C[C](O)[SiH3] + [H]; 363.7
C-C: CSC[C]=O + [CH2]C(O)[SiH3]; 355.0
C-H: CS[CH]C(=O)CC(O)[SiH3] + [H]; 352.9
C-C: [CH2]SC + O=[C]CC(O)[SiH3]; 325.1
C-C: [CH2]C(=O)CSC + O[CH][SiH3]; 321.8
C-Si: CSCC(=O)C[CH]O + [SiH3]; 321.1
C-S: [CH3] + O=C(C[S])CC(O)[SiH3]; 316.3
C-S: C[S] + [CH2]C(=O)CC(O)[SiH3]; 283.4

CSCC(=O)CC(O)c1ccc([N+](=O)[O-])cc1

C-H: CSCC(=O)CC(O)c1c[c]c([N+](=O)[O-])cc1 + [H]; 483.3
C-H: CSCC(=O)CC(O)c1[c]cc([N+](=O)[O-])cc1 + [H]; 473.0
O-H: CSCC(=O)CC([O])c1ccc([N+](=O)[O-])cc1 + [H]; 450.8
C-C: CSCC(=O)C[CH]O + O=[N+]([O-])c1cc[c]cc1; 419.5
C-H: [CH2]SCC(=O)CC(O)c1ccc([N+](=O)[O-])cc1 + [H]; 396.7
C-H: CSCC(=O)[CH]C(O)c1ccc([N+](=O)[O-])cc1 + [H]; 396.3
C-C: CSC[C]=O + [CH2]C(O)c1ccc([N+](=O)[O-])cc1; 370.4
C-H: CS[CH]C(=O)CC(O)c1ccc([N+](=O)[O-])cc1 + [H]; 360.7
C-O: CSCC(=O)C[CH]c1ccc([N+](=O)[O-])cc1 + [OH]; 355.7
C-H: CSCC(=O)C[C](O)c1ccc([N+](=O)[O-])cc1 + [H]; 337.6
C-C: [CH2]SC + O=[C]CC(O)c1ccc([N+](=O)[O-])cc1; 329.5
C-S: [CH3] + O=C(C[S])CC(O)c1ccc([N+](=O)[O-])cc1; 317.3
C-C: [CH2]C(=O)CSC + O=[N+]([O-])c1ccc([CH]O)cc1; 292.6
C-S: C[S] + [CH2]C(=O)CC(O)c1ccc([N+](=O)[O-])cc1; 284.2

CSCC(=O)CCO

O-H: CSCC(=O)CC[O] + [H]; 449.6
C-O: [CH2]CC(=O)CSC + [OH]; 402.6
C-H: [CH2]SCC(=O)CCO + [H]; 397.8
C-H: CSCC(=O)C[CH]O + [H]; 396.7
C-H: CSCC(=O)[CH]CO + [H]; 391.9
C-C: CSC[C]=O + [CH2]CO; 365.0
C-H: CS[CH]C(=O)CCO + [H]; 353.6
C-C: [CH2]C(=O)CSC + [CH2]O; 347.8
C-C: [CH2]SC + O=[C]CCO; 325.4
C-S: [CH3] + O=C(C[S])CCO; 316.2
C-S: C[S] + [CH2]C(=O)CCO; 283.3

C[Si](C)(C)C(O)CC(=O)Cc1ccc(N)cc1

C-H: C[Si](C)(C)C(O)CC(=O)Cc1c[c]c(N)cc1 + [H]; 473.9
C-H: C[Si](C)(C)C(O)CC(=O)Cc1[c]cc(N)cc1 + [H]; 471.2
C-N: C[Si](C)(C)C(O)CC(=O)Cc1cc[c]cc1 + [NH2]; 435.8
C-H: [CH2][Si](C)(C)C(O)CC(=O)Cc1ccc(N)cc1 + [H]; 421.2
C-C: [CH2]C(=O)CC(O)[Si](C)(C)C + Nc1cc[c]cc1; 410.5
O-H: C[Si](C)(C)C([O])CC(=O)Cc1ccc(N)cc1 + [H]; 400.2
C-Si: [CH3] + C[Si](C)C(O)CC(=O)Cc1ccc(N)cc1; 385.7
N-H: C[Si](C)(C)C(O)CC(=O)Cc1ccc([NH])cc1 + [H]; 380.2
C-O: C[Si](C)(C)[CH]CC(=O)Cc1ccc(N)cc1 + [OH]; 375.7
C-H: C[Si](C)(C)C(O)[CH]C(=O)Cc1ccc(N)cc1 + [H]; 362.4
C-H: C[Si](C)(C)[C](O)CC(=O)Cc1ccc(N)cc1 + [H]; 359.0
C-C: [CH2]C(O)[Si](C)(C)C + Nc1ccc(C[C]=O)cc1; 352.6
C-H: C[Si](C)(C)C(O)CC(=O)[CH]c1ccc(N)cc1 + [H]; 344.8
C-Si: C[Si](C)C + Nc1ccc(CC(=O)C[CH]O)cc1; 342.8
C-C: C[Si](C)(C)[CH]O + [CH2]C(=O)Cc1ccc(N)cc1; 326.5
C-C: C[Si](C)(C)C(O)C[C]=O + [CH2]c1ccc(N)cc1; 300.0

C[Si](C)(C)CC(=O)CC(O)C=O

O-H: C[Si](C)(C)CC(=O)CC([O])C=O + [H]; 451.6
C-H: [CH2][Si](C)(C)CC(=O)CC(O)C=O + [H]; 426.7
C-H: C[Si](C)(C)[CH]C(=O)CC(O)C=O + [H]; 406.0
C-H: C[Si](C)(C)CC(=O)[CH]C(O)C=O + [H]; 396.9
C-Si: [CH3] + C[Si](C)CC(=O)CC(O)C=O; 387.2
C-H: C[Si](C)(C)CC(=O)CC(O)[C]=O + [H]; 381.5
C-Si: C[Si](C)C + [CH2]C(=O)CC(O)C=O; 377.9
C-O: C[Si](C)(C)CC(=O)C[CH]C=O + [OH]; 374.3
C-C: [CH2][Si](C)(C)C + O=[C]CC(O)C=O; 371.2
C-C: C[Si](C)(C)C[C]=O + [CH2]C(O)C=O; 362.4
C-C: C[Si](C)(C)CC(=O)C[CH]O + [CH]=O; 340.1
C-H: C[Si](C)(C)CC(=O)C[C](O)C=O + [H]; 334.5
C-C: [CH2]C(=O)C[Si](C)(C)C + O=C[CH]O; 285.0

C[Si](C)(C)CC(=O)CC(O)Cc1ccccc1

C-H: C[Si](C)(C)CC(=O)CC(O)Cc1cc[c]cc1 + [H]; 472.6
C-H: C[Si](C)(C)CC(=O)CC(O)Cc1c[c]ccc1 + [H]; 470.7
C-H: C[Si](C)(C)CC(=O)CC(O)Cc1[c]cccc1 + [H]; 470.7
O-H: C[Si](C)(C)CC(=O)CC([O])Cc1ccccc1 + [H]; 456.8
C-C: [CH2]C(O)CC(=O)C[Si](C)(C)C + [c]1ccccc1; 444.7
C-H: [CH2][Si](C)(C)CC(=O)CC(O)Cc1ccccc1 + [H]; 423.0
C-O: C[Si](C)(C)CC(=O)C[CH]Cc1ccccc1 + [OH]; 407.4
C-H: C[Si](C)(C)[CH]C(=O)CC(O)Cc1ccccc1 + [H]; 402.9
C-H: C[Si](C)(C)CC(=O)[CH]C(O)Cc1ccccc1 + [H]; 397.3
C-Si: [CH3] + C[Si](C)CC(=O)CC(O)Cc1ccccc1; 394.8
C-H: C[Si](C)(C)CC(=O)C[C](O)Cc1ccccc1 + [H]; 389.1
C-H: C[Si](C)(C)CC(=O)CC(O)[CH]c1ccccc1 + [H]; 376.5
C-Si: C[Si](C)C + [CH2]C(=O)CC(O)Cc1ccccc1; 375.4
C-C: [CH2][Si](C)(C)C + O=[C]CC(O)Cc1ccccc1; 366.9
C-C: C[Si](C)(C)C[C]=O + [CH2]C(O)Cc1ccccc1; 366.7
C-C: [CH2]C(=O)C[Si](C)(C)C + O[CH]Cc1ccccc1; 357.3
C-C: C[Si](C)(C)CC(=O)C[CH]O + [CH2]c1ccccc1; 321.0